## Electron affinities of radicals (computed, isolated molecules, 298.15 K, from a machine-learned potential, ±2 kJ/mol)

| radical | anion | electron affinity (kJ/mol) |
| --- | --- | --- |
| [CH2]C(=O)NC1CC(C#N)OC1=O | [CH2-]C(=O)NC1CC(C#N)OC1=O | 225.3 |
| CC(=O)[N]C1CC(C#N)OC1=O | CC(=O)[N-]C1CC(C#N)OC1=O | 347.1 |
| CC(=O)N[C]1CC(C#N)OC1=O | CC(=O)N[C-]1CC(C#N)OC1=O | 224.5 |
| CC(=O)NC1C[C](C#N)OC1=O | CC(=O)NC1C[C-](C#N)OC1=O | 198.0 |
| [CH2]C(=O)NC1CC(C(=O)O)C(=O)O1 | [CH2-]C(=O)NC1CC(C(=O)O)C(=O)O1 | 240.4 |
| CC(=O)[N]C1CC(C(=O)O)C(=O)O1 | CC(=O)[N-]C1CC(C(=O)O)C(=O)O1 | 379.5 |
| CC(=O)NC1C[C](C(=O)O)C(=O)O1 | CC(=O)NC1C[C-](C(=O)O)C(=O)O1 | 318.3 |
| CC(=O)NC1CC(C([O])=O)C(=O)O1 | CC(=O)NC1CC(C(=O)[O-])C(=O)O1 | 440.8 |
| [CH2]C(=O)NC1CC(C(C)C)C(=O)O1 | [CH2-]C(=O)NC1CC(C(C)C)C(=O)O1 | 202.7 |
| CC(=O)NC1C[C](C(C)C)C(=O)O1 | CC(=O)NC1C[C-](C(C)C)C(=O)O1 | 192.8 |